Computed enthalpies of isomers of C9H14N4O2 (gas phase, 298.15 K, machine-learned potential, ±1 kJ/mol):

isomer,ΔH relative to the lowest isomer listed (kJ/mol)
CN/C(=C\CN)Oc1ccnc(NO)c1,2
CN/C(=C/CN)Oc1ccnc(NO)c1,0